A relaxed molecule, calculated positions (Å). Atoms in the order of the SMILES, hydrogens last

## COC(COc1ccccc1)(OC)S(C)(=O)=O

atom x y z
C1 0.660 3.155 -2.450
O2 -0.124 2.308 -1.597
C3 0.427 1.114 -1.164
C4 -0.574 0.614 -0.130
O5 -0.034 -0.536 0.481
C6 -0.813 -1.166 1.411
C7 -2.093 -0.757 1.765
C8 -2.795 -1.480 2.729
C9 -2.233 -2.594 3.333
C10 -0.948 -2.992 2.969
C11 -0.237 -2.284 2.016
O12 1.735 1.206 -0.719
C13 1.907 1.970 0.471
S14 0.521 -0.075 -2.589
C15 1.578 -1.377 -2.044
O16 1.176 0.606 -3.667
O17 -0.803 -0.599 -2.773
H18 0.377 4.170 -2.190
H19 0.437 2.950 -3.491
H20 1.723 3.005 -2.273
H21 -0.737 1.409 0.601
H22 -1.509 0.396 -0.644
H23 -2.553 0.103 1.304
H24 -3.791 -1.162 2.999
H25 -2.787 -3.148 4.077
H26 -0.497 -3.859 3.433
H27 0.762 -2.578 1.725
H28 1.523 1.427 1.334
H29 1.413 2.938 0.388
H30 2.976 2.117 0.581
H31 1.144 -1.837 -1.163
H32 1.607 -2.073 -2.880
H33 2.561 -0.967 -1.841

Double bonds: S14=O16, S14=O17
Aromatic bonds: C6:C7, C6:C11, C7:C8, C8:C9, C9:C10, C10:C11

Angles: C1–O2–C3 119°, O2–C3–C4 104°, O2–C3–O12 115°, O2–C3–S14 109°, C4–C3–O12 115°, C4–C3–S14 110°, O12–C3–S14 104°, C3–C4–O5 108°, C4–O5–C6 117°, O5–C6–C7 124°, O5–C6–C11 115°, C7–C6–C11 120°, C6–C7–C8 119°, C7–C8–C9 121°, C8–C9–C10 119°, C9–C10–C11 120°, C6–C11–C10 120°, C3–O12–C13 115°, C3–S14–C15 105°, C3–S14–O16 107°, C3–S14–O17 107°, C15–S14–O16 108°, C15–S14–O17 109°, O16–S14–O17 120°